Vibrations, computed (isolated molecules, harmonic)

**C=C(C)/C=C\C1CC1, C8H12**

Harmonic vibrations (cm^-1): 50, 58, 165, 240, 280, 301, 326, 398, 445, 571, 691, 706, 762, 799, 807, 831, 889, 903, 913, 959, 996, 1000, 1037, 1052, 1069, 1076, 1131, 1162, 1205, 1224, 1297, 1348, 1359, 1405, 1438, 1474, 1481, 1495, 1511, 1513, 1652, 1696, 3037, 3104, 3119, 3126, 3145, 3145, 3149, 3153, 3232, 3236, 3236, 3250
Zero-point energy: 464 kJ/mol
Entropy at 298.15 K (vibrations below 60 cm^-1 counted as 60): 381.2 J/(mol K)
Rotational constants (GHz): 5.151, 1.016, 0.914

**C=C(C)/C=C/C=O, C6H8O**

Harmonic vibrations (cm^-1): 94, 140, 172, 211, 243, 321, 388, 504, 506, 598, 706, 861, 864, 928, 998, 1002, 1022, 1042, 1070, 1151, 1250, 1319, 1354, 1411, 1420, 1452, 1491, 1506, 1649, 1684, 1744, 2923, 3040, 3104, 3138, 3140, 3149, 3196, 3241
Zero-point energy: 323 kJ/mol
Entropy at 298.15 K (vibrations below 60 cm^-1 counted as 60): 358.1 J/(mol K)
Rotational constants (GHz): 7.852, 1.183, 1.034

**C=C(C)/C=C/F, C5H7F**

Harmonic vibrations (cm^-1): 155, 193, 212, 226, 369, 458, 517, 544, 719, 843, 867, 906, 946, 1001, 1048, 1069, 1151, 1267, 1340, 1355, 1418, 1450, 1492, 1507, 1664, 1712, 3035, 3097, 3135, 3150, 3184, 3228, 3242
Zero-point energy: 278 kJ/mol
Entropy at 298.15 K (vibrations below 60 cm^-1 counted as 60): 331.9 J/(mol K)
Rotational constants (GHz): 8.395, 1.918, 1.577